## Calculated proton affinities (isolated molecules, 298.15 K, ±2 kJ/mol)

### OCc1ccc2cc(O)oc2c1

ion formed: atom, proton affinity (kJ/mol)
OCc1ccc2cc([OH2+])oc2c1: O, 707.7

### COc1cc(N)c(C(C)C)n1C#N

COc1cc([NH3+])c(C(C)C)n1C#N: N, 887.3
COc1cc(N)c(C(C)C)n1C#[NH+]: N, 856.2
C[OH+]c1cc(N)c(C(C)C)n1C#N: O, 748.1